## Effects of one substituent (computed, gas phase, 298.15 K, ±0.6 kcal/mol)

### Bond dissociation enthalpy

substituent: molecule; product; bond dissociation enthalpy (kcal/mol)
formyl: CSCNS(=O)(=O)c1cccc(C=O)c1; CSCNS(=O)(=O)c1[c]ccc(C=O)c1 + [H]; 114.3
bromo: CSCNS(=O)(=O)c1cccc(Br)c1; CSCNS(=O)(=O)c1[c]ccc(Br)c1 + [H]; 115.0
tert-butyl: CSCNS(=O)(=O)c1cccc(C(C)(C)C)c1; CSCNS(=O)(=O)c1[c]ccc(C(C)(C)C)c1 + [H]; 114.7
amino: CSCNS(=O)(=O)c1cccc(N)c1; CSCNS(=O)(=O)c1[c]ccc(N)c1 + [H]; 115.3
methylthio: CSCNS(=O)(=O)c1cccc(SC)c1; CSCNS(=O)(=O)c1[c]ccc(SC)c1 + [H]; 114.9
hydroxy: CSCNS(=O)(=O)c1cccc(O)c1; CSCNS(=O)(=O)c1[c]ccc(O)c1 + [H]; 115.2
H: CSCNS(=O)(=O)c1ccccc1; CSCNS(=O)(=O)c1[c]cccc1 + [H]; 114.2
hydroxymethyl: CSCNS(=O)(=O)c1cccc(CO)c1; CSCNS(=O)(=O)c1[c]ccc(CO)c1 + [H]; 114.6

### Deprotonation enthalpy

substituent: molecule; product; deprotonation enthalpy (kcal/mol)
vinyl: C=CC(N)C(=O)NCCO; C=C[C-](N)C(=O)NCCO; 349.1
methoxycarbonyl: COC(=O)C(N)C(=O)NCCO; COC(=O)[C-](N)C(=O)NCCO; 344.9
mercapto: NC(S)C(=O)NCCO; N[C-](S)C(=O)NCCO; 355.2
aminomethyl: NCC(N)C(=O)NCCO; NC[C-](N)C(=O)NCCO; 366.0
methyl: CC(N)C(=O)NCCO; C[C-](N)C(=O)NCCO; 367.6
benzyl: NC(Cc1ccccc1)C(=O)NCCO; N[C-](Cc1ccccc1)C(=O)NCCO; 365.7
hydroxymethyl: NC(CO)C(=O)NCCO; N[C-](CO)C(=O)NCCO; 363.7
formyl: NC(C=O)C(=O)NCCO; N[C-](C=O)C(=O)NCCO; 332.9